## Computed bond strengths of [O-][O+]=Cc1ccncc1 (isolated molecules, 298.15 K, some bonds left out, ±2 kJ/mol)

bond,radicals formed,bond dissociation enthalpy (kJ/mol)
C-H,[O-][O+]=[C]c1ccncc1 + hydrogen atom ([H]),461
C-H,[O-][O+]=Cc1[c]cncc1 + hydrogen atom ([H]),474
C-H,[O-][O+]=Cc1c[c]ncc1 + hydrogen atom ([H]),452